# Computed electron affinities of radicals (isolated molecules, 298.15 K, ±2 kJ/mol)

{"radical": "CC(C)(C)C[N]C(=O)Cc1ccccc1", "anion": "CC(C)(C)C[N-]C(=O)Cc1ccccc1", "electron_affinity_kj_per_mol": 278.6}
{"radical": "CC(C)(C)CNC(=O)[CH]c1ccccc1", "anion": "CC(C)(C)CNC(=O)[CH-]c1ccccc1", "electron_affinity_kj_per_mol": 166.7}
{"radical": "O=C[CH]COC(F)(F)F", "anion": "O=C[CH-]COC(F)(F)F", "electron_affinity_kj_per_mol": 244.2}
{"radical": "COC(=O)[C](N)C(=O)NCN", "anion": "COC(=O)[C-](N)C(=O)NCN", "electron_affinity_kj_per_mol": 156.2}
{"radical": "COC(=O)C([NH])C(=O)NCN", "anion": "COC(=O)C([NH-])C(=O)NCN", "electron_affinity_kj_per_mol": 191.3}
{"radical": "COC(=O)C(N)C(=O)[N]CN", "anion": "COC(=O)C(N)C(=O)[N-]CN", "electron_affinity_kj_per_mol": 308.2}
{"radical": "COC(=O)C(N)C(=O)NC[NH]", "anion": "COC(=O)C(N)C(=O)NC[NH-]", "electron_affinity_kj_per_mol": 150.2}
{"radical": "C=Cc1cccc(C(=O)[CH]N)c1", "anion": "C=Cc1cccc(C(=O)[CH-]N)c1", "electron_affinity_kj_per_mol": 138.9}
{"radical": "C=Cc1cccc(C(=O)C[NH])c1", "anion": "C=Cc1cccc(C(=O)C[NH-])c1", "electron_affinity_kj_per_mol": 152.2}
{"radical": "CN(C)C1CCCC(C[NH])N1", "anion": "CN(C)C1CCCC(C[NH-])N1", "electron_affinity_kj_per_mol": 100.0}
{"radical": "CN(C)C1CCCC(CN)[N]1", "anion": "CN(C)C1CCCC(CN)[N-]1", "electron_affinity_kj_per_mol": 124.4}
{"radical": "[CH2]S(=O)(=O)C1CC(C(N)=O)C(=O)O1", "anion": "[CH2-]S(=O)(=O)C1CC(C(N)=O)C(=O)O1", "electron_affinity_kj_per_mol": 278.6}
{"radical": "CS(=O)(=O)[C]1CC(C(N)=O)C(=O)O1", "anion": "CS(=O)(=O)[C-]1CC(C(N)=O)C(=O)O1", "electron_affinity_kj_per_mol": 240.3}
{"radical": "CS(=O)(=O)C1C[C](C(N)=O)C(=O)O1", "anion": "CS(=O)(=O)C1C[C-](C(N)=O)C(=O)O1", "electron_affinity_kj_per_mol": 312.1}
{"radical": "CS(=O)(=O)C1CC(C([NH])=O)C(=O)O1", "anion": "CS(=O)(=O)C1CC(C([NH-])=O)C(=O)O1", "electron_affinity_kj_per_mol": 349.5}
{"radical": "CSC1C[CH]C(=O)C(CN)C1", "anion": "CSC1C[CH-]C(=O)C(CN)C1", "electron_affinity_kj_per_mol": 196.0}
{"radical": "CSC1CCC(=O)[C](CN)C1", "anion": "CSC1CCC(=O)[C-](CN)C1", "electron_affinity_kj_per_mol": 180.8}
{"radical": "CSC1CCC(=O)C(C[NH])C1", "anion": "CSC1CCC(=O)C(C[NH-])C1", "electron_affinity_kj_per_mol": 132.7}
{"radical": "CC(C)C1=C[N]c2cc(C(F)(F)F)ccc21", "anion": "CC(C)c1c[n-]c2cc(C(F)(F)F)ccc12", "electron_affinity_kj_per_mol": 271.9}